One bond to hydrogen stretched or pressed: calculated positions (pm) and forces (nN, ±0.014); atoms in the order of the SMILES, hydrogens last

molecule                            bond     relaxed length (pm)  length (pm)  force on H, away from its neighbour (nN)  energy above the relaxed shape (zJ)
N[C@H]1C=C[C@H](CCl)C=C1            N1–H10   101.3                121.5        -7.544                                    95
CC(C)CC(=O)/N=C/CCO                 C1–H14   109.0                120.0        -4.223                                    26
C=C(C)[C@@H](O)[C@H](O)C[S@@](C)=O  C10–H23  108.8                130.5        -6.518                                    87

N[C@H]1C=C[C@H](CCl)C=C1

atom  x (pm)  y (pm)  z (pm)  Fx (nN)  Fy (nN)  Fz (nN)
N1    124.0   225.0   -131.7  -2.311   3.204    -5.604
C2    15.1    157.0   -60.0   -0.273   -0.026   -0.327
C3    -41.1   39.3    -134.5  -0.011   0.008    0.027
C4    -43.6   -85.4   -87.3   -0.004   -0.044   -0.002
C5    4.4     -122.9  49.5    0.038    0.011    0.010
C6    -107.6  -183.6  133.8   -0.031   0.008    -0.022
Cl7   -165.8  -338.2  65.5    -0.001   0.006    0.002
C8    61.8    -5.9    123.8   -0.010   -0.065   -0.021
C9    65.2    118.4   75.8    0.151    0.084    -0.038
H10   82.9    270.5   -236.6  2.543    -3.180   6.363
H11   195.6   157.2   -155.2  -0.072   -0.040   -0.429
H12   -63.5   232.1   -47.5   -0.015   -0.003   0.006
H13   -78.4   59.3    -234.3  0.006    0.017    0.015
H14   -83.1   -165.5  -148.4  -0.002   0.008    0.005
H15   81.7    -200.0  40.2    -0.009   0.007    0.004
H16   -193.1  -116.6  138.5   0.010    -0.008   0.000
H17   -72.8   -205.6  234.3   0.003    -0.002   0.017
H18   101.9   -26.0   222.6   -0.009   0.015    -0.009
H19   109.3   198.2   134.2   -0.007   0.001    0.005

CC(C)CC(=O)/N=C/CCO

atom  x (pm)  y (pm)  z (pm)  Fx (nN)  Fy (nN)  Fz (nN)
C1    -317.9  178.6   -6.8    1.704    3.076    -1.265
C2    -243.8  53.3    -51.5   0.146    0.122    -0.064
C3    -317.2  -72.0   -5.3    -0.089   0.024    0.016
C4    -101.1  55.9    1.5     0.002    -0.020   -0.007
C5    -9.3    -45.8   -60.6   -0.011   -0.088   -0.064
O6    -39.6   -120.4  -150.7  0.008    0.071    0.055
N7    120.0   -48.5   -0.7    0.028    0.006    -0.034
C8    218.5   -53.6   -81.6   -0.030   -0.002   0.073
C9    359.6   -62.4   -34.1   0.006    -0.022   -0.014
C10   372.8   -81.1   116.0   -0.011   0.065    0.035
O11   322.1   29.1    188.5   -0.037   -0.027   -0.031
H12   -322.6  183.7   102.1   0.075    0.134    -0.049
H13   -420.1  178.7   -44.6   0.080    0.132    -0.051
H14   -263.5  278.1   -46.2   -1.937   -3.481   1.403
H15   -238.8  51.9    -160.6  -0.009   0.001    0.001
H16   -265.8  -162.3  -37.6   0.015    0.014    -0.002
H17   -418.3  -74.4   -45.8   0.014    -0.002   0.010
H18   -325.0  -73.4   103.6   0.011    -0.001   0.006
H19   -54.7   153.7   -15.2   -0.012   0.009    -0.005
H20   -99.1   40.9    109.8   -0.002   0.000    0.007
H21   201.2   -51.4   -189.4  0.001    0.006    -0.025
H22   407.6   -145.2  -87.0   0.006    0.001    -0.011
H23   412.0   28.3    -65.5   -0.005   0.006    0.002
H24   477.9   -89.9   142.6   0.006    -0.009   -0.005
H25   322.6   -173.6  145.6   -0.010   -0.018   0.008
H26   227.6   30.5    169.8   0.045    0.005    0.011

C=C(C)[C@@H](O)[C@H](O)C[S@@](C)=O

atom  x (pm)  y (pm)  z (pm)  Fx (nN)  Fy (nN)  Fz (nN)
C1    42.6    276.8   14.1    0.045    -0.021   0.072
C2    -64.8   197.8   9.4     -0.049   0.005    -0.050
C3    -174.2  215.7   -91.7   0.039    0.018    0.040
C4    -80.1   85.4    108.2   -0.025   -0.010   -0.009
O5    -207.9  95.2    168.0   0.017    0.021    -0.014
C6    -66.2   -52.9   44.3    -0.026   -0.030   0.028
O7    -98.0   -145.0  146.9   0.017    0.043    -0.005
C8    74.7    -76.9   -8.2    0.087    0.000    -0.006
S9    74.9    -228.4  -106.1  0.043    -0.281   -0.122
C10   252.0   -255.2  -105.0  0.829    -4.856   -2.900
O11   15.3    -334.0  -18.8   -0.018   0.049    -0.009
H12   118.5   263.7   90.1    -0.019   0.004    -0.028
H13   56.3    357.3   -56.8   0.001    0.029    -0.031
H14   -270.2  224.8   -41.3   -0.007   0.011    -0.008
H15   -181.0  129.7   -158.6  -0.006   -0.006   -0.006
H16   -156.6  304.6   -151.9  -0.003   -0.035   0.008
H17   -1.8    93.7    184.5   0.006    0.004    0.011
H18   -222.9  11.0    212.4   -0.005   -0.027   0.006
H19   -138.7  -61.2   -37.7   0.013    0.004    -0.001
H20   -79.6   -233.7  112.2   -0.007   -0.021   -0.010
H21   107.6   4.2     -73.4   -0.002   -0.003   0.005
H22   143.6   -88.8   75.6    0.010    0.013    0.025
H23   274.3   -366.3  -169.8  -1.109   5.543    3.244
H24   285.2   -264.0  -1.9    0.078    -0.285   -0.063
H25   300.8   -172.0  -155.5  0.095    -0.170   -0.182